Conformers, calculated (isolated molecules, atoms numbered as in the SMILES, hydrogens last, ±0.4 kJ/mol)

O=C(CS)OCOc1ccccc1:

conformer,shape,relative energy (kJ/mol)
1,O1-C2-C3-S4 102°; C2-C3-S4-H16 61°; O1-C2-O5-C6 -13°; C2-O5-C6-O7 -78°; O5-C6-O7-C8 -68°,0.00
2,O1-C2-C3-S4 -82°; C2-C3-S4-H16 62°; O1-C2-O5-C6 -1°; C2-O5-C6-O7 -83°; O5-C6-O7-C8 -74°,1.42
3,O1-C2-C3-S4 106°; C2-C3-S4-H16 68°; O1-C2-O5-C6 -5°; C2-O5-C6-O7 -169°; O5-C6-O7-C8 75°,1.82
4,O1-C2-C3-S4 -25°; C2-C3-S4-H16 39°; O1-C2-O5-C6 -6°; C2-O5-C6-O7 -80°; O5-C6-O7-C8 -74°,1.88
5,O1-C2-C3-S4 26°; C2-C3-S4-H16 -41°; O1-C2-O5-C6 -3°; C2-O5-C6-O7 -84°; O5-C6-O7-C8 -74°,3.08

O[C@H](c1cc(Br)ccn1)[C@H]1C[C@H]1C#C[C@@H]1Cc2c[nH]cc21:

conformer,shape,relative energy (kJ/mol)
1,H22-O1-C2-C3 64°; O1-C2-C3-C4 32°; O1-C2-C10-C11 -22°,0.00
2,H22-O1-C2-C3 -173°; O1-C2-C3-C4 -15°; O1-C2-C10-C11 -143°,3.61
3,H22-O1-C2-C3 -178°; O1-C2-C3-C4 -13°; O1-C2-C10-C11 -142°,5.64
4,H22-O1-C2-C3 -178°; O1-C2-C3-C4 -14°; O1-C2-C10-C11 -144°,5.76
5,H22-O1-C2-C3 -177°; O1-C2-C3-C4 -17°; O1-C2-C10-C11 -142°,6.68

O[C@H](c1cc(Br)ccn1)[C@H]1C[C@@H]1C#C[C@@H]1Cc2c[nH]cc21:

conformer,shape,relative energy (kJ/mol)
1,H22-O1-C2-C3 9°; O1-C2-C3-C4 170°; O1-C2-C10-C11 -28°; hydrogen bond O1-H···N9 1.95 Å,0.00
2,H22-O1-C2-C3 7°; O1-C2-C3-C4 171°; O1-C2-C10-C11 -27°; hydrogen bond O1-H···N9 1.95 Å,0.01
3,H22-O1-C2-C3 8°; O1-C2-C3-C4 170°; O1-C2-C10-C11 -27°; hydrogen bond O1-H···N9 1.95 Å,0.09
4,H22-O1-C2-C3 10°; O1-C2-C3-C4 168°; O1-C2-C10-C11 -28°; hydrogen bond O1-H···N9 1.95 Å,0.61
5,H22-O1-C2-C3 12°; O1-C2-C3-C4 168°; O1-C2-C10-C11 -146°; hydrogen bond O1-H···N9 1.98 Å,4.96

O[C@H](c1cc(Br)ccn1)[C@@H]1C[C@H]1C#C[C@H]1Cc2c[nH]cc21:

conformer,shape,relative energy (kJ/mol)
1,H22-O1-C2-C3 11°; O1-C2-C3-C4 169°; O1-C2-C10-C11 38°; hydrogen bond O1-H···N9 1.96 Å,0.00
2,H22-O1-C2-C3 14°; O1-C2-C3-C4 165°; O1-C2-C10-C11 37°; hydrogen bond O1-H···N9 1.98 Å,0.49
3,H22-O1-C2-C3 13°; O1-C2-C3-C4 166°; O1-C2-C10-C11 39°; hydrogen bond O1-H···N9 1.97 Å,0.74
4,H22-O1-C2-C3 13°; O1-C2-C3-C4 166°; O1-C2-C10-C11 39°; hydrogen bond O1-H···N9 1.97 Å,0.79
5,H22-O1-C2-C3 12°; O1-C2-C3-C4 167°; O1-C2-C10-C11 38°; hydrogen bond O1-H···N9 1.97 Å,0.86